Isomers (computed, gas phase, 298.15 K):

**C6H12N4OSSi (±2 kJ/mol)**

| isomer | relative enthalpy (kJ/mol) |
| --- | --- |
| C[Si](C)(C)NC(=O)c1nsc(N)n1 | 0.0 |
| CC(=O)NC[Si](C)(C)c1nnns1 | 232.8 |

**C5H5FO4 (±1.9 kJ/mol)**

| isomer | relative enthalpy (kJ/mol) |
| --- | --- |
| O=C(O)[C@@H]1C[C@@H](F)OC1=O | 0.0 |
| O=C(O)[C@H]1COC(=O)[C@@H]1F | 50.9 |
| O=C(O)CC(=O)C(=O)CF | 105.5 |
| O=C(O)C(=O)/C=C/[C@@H](O)F | 121.1 |
| O=CCC(=O)OC(=O)CF | 122.3 |

**C7H9BrN4O3 (±1 kJ/mol)**

| isomer | relative enthalpy (kJ/mol) |
| --- | --- |
| NN[C@@]1([N+](=O)[O-])CC[C@@H](Br)c2nocc21 | 0.0 |
| NN[C@@]1([N+](=O)[O-])CC[C@H](Br)c2nocc21 | 3.9 |